# Enthalpies of isomers (calculated, isolated molecules, 298.15 K, from a machine-learned potential, ±0.011 eV)

## C2H5BrO2S

| isomer | relative enthalpy (eV) |
| --- | --- |
| OC(O)(Br)CS | 0.000 |
| OC(O)(S)CBr | 0.165 |
| CS(=O)(=O)CBr | 0.731 |

## C12H16O

| isomer | relative enthalpy (eV) |
| --- | --- |
| CC[C@@H]1C=CCC[C@H]1c1ccco1 | 0.000 |
| CC[C@@H]1C=CCC[C@@H]1c1ccco1 | 0.030 |